**Reaction thermochemistry (computed, isolated molecules, 298.15 K, ±0.5 to 1 kcal/mol)**

reaction: ΔH (kcal/mol) | ΔG (kcal/mol)
C=Cc1cc(CN)no1 + water, O = CC(O)c1cc(CN)no1: -8.4 | 2.5
CC(=O)NCC(=O)CBr + chlorine, ClCl = CC(=O)NC(Cl)C(=O)CBr + hydrogen chloride, Cl: -29.2 | -28.5
CC(=O)OCC=NCF + chlorine, ClCl = CC(=O)OCC=NC(F)Cl + hydrogen chloride, Cl: -28.5 | -27.8
CC(O)C(O)[Si](C)(C)C + methane, C = CC(O)[Si](C)(C)C + ethanol, CCO: 7.9 | 5.0
CP(C)(=O)c1cccc(Oc2ccccc2)c1 + nitric acid, O[N+](=O)[O-] = CP(C)(=O)c1cccc(Oc2ccccc2[N+](=O)[O-])c1 + water, O: -25.7 | -23.6
C=CCCCCCOC(C)=O + hydrogen bromide, Br = CC(=O)OCCCCCC(C)Br: -19.4 | -7.5
CC(C=O)C(F)F + hydroxylamine, NO = CC(C=NO)C(F)F + water, O: -14.0 | -12.2
O=C(O)CSCCO + chlorine, ClCl = O=C(O)C(Cl)SCCO + hydrogen chloride, Cl: -23.1 | -22.4
bromocyclopentane, BrC1CCCC1 + hydrogen chloride, Cl = chlorocyclopentane, ClC1CCCC1 + hydrogen bromide, Br: 1.9 | 1.8
O=S(=O)(Nc1c[nH]nn1)c1ccnnn1 + nitric acid, O[N+](=O)[O-] = O=[N+]([O-])c1cc(S(=O)(=O)Nc2c[nH]nn2)nnn1 + water, O: -21.0 | -19.4